Conformers, computed (gas phase, atoms numbered as in the SMILES, hydrogens last, from a machine-learned potential, ±0.004 eV)

BrCSSCc1ccco1

conformer,shape,energy above the lowest (eV)
1,Br1-C2-S3-S4 178°; C2-S3-S4-C5 -90°; S3-S4-C5-C6 58°; S4-C5-C6-C7 -102°,0.000
2,Br1-C2-S3-S4 -77°; C2-S3-S4-C5 91°; S3-S4-C5-C6 59°; S4-C5-C6-C7 -100°,0.018
3,Br1-C2-S3-S4 -66°; C2-S3-S4-C5 -85°; S3-S4-C5-C6 62°; S4-C5-C6-C7 77°,0.050
4,Br1-C2-S3-S4 -76°; C2-S3-S4-C5 92°; S3-S4-C5-C6 169°; S4-C5-C6-C7 98°,0.058
5,Br1-C2-S3-S4 -180°; C2-S3-S4-C5 87°; S3-S4-C5-C6 -62°; S4-C5-C6-C7 -84°,0.058

CC(=N)OCCc1ccccc1

conformer,shape,energy above the lowest (eV)
1,C1-C2-O4-C5 -180°; C2-O4-C5-C6 -83°; O4-C5-C6-C7 180°; C5-C6-C7-C8 -84°,0.000
2,C1-C2-O4-C5 178°; C2-O4-C5-C6 -177°; O4-C5-C6-C7 65°; C5-C6-C7-C8 -91°,0.013
3,C1-C2-O4-C5 179°; C2-O4-C5-C6 178°; O4-C5-C6-C7 180°; C5-C6-C7-C8 89°,0.015
4,C1-C2-O4-C5 -179°; C2-O4-C5-C6 77°; O4-C5-C6-C7 54°; C5-C6-C7-C8 -94°,0.017

Cc1ccc(C=C=Cc2ccc(N)cc2)cc1

conformer,shape,energy above the lowest (eV)
1,C4-C5-C6-C7 1°; C7-C8-C9-C10 1°; C11-C12-N13-H27 157°,0.000
2,C4-C5-C6-C7 0°; C7-C8-C9-C10 1°; C11-C12-N13-H27 157°,0.001
3,C4-C5-C6-C7 -176°; C7-C8-C9-C10 6°; C11-C12-N13-H27 -27°,0.001
4,C4-C5-C6-C7 4°; C7-C8-C9-C10 4°; C11-C12-N13-H27 156°,0.001
5,C4-C5-C6-C7 -177°; C7-C8-C9-C10 -178°; C11-C12-N13-H27 26°,0.002

O=S(=O)(Nc1cnsn1)[C@H]1OCO[C@H]1C#C[C@@H]1CCCCCCN1

conformer,shape,energy above the lowest (eV)
1,O1-S2-N4-C5 -178°; S2-N4-C5-C6 31°; O1-S2-C10-O11 -167°; hydrogen bond N4-H···N24 1.85 Å,0.000
2,O1-S2-N4-C5 -47°; S2-N4-C5-C6 45°; O1-S2-C10-O11 174°,0.137
3,O1-S2-N4-C5 -44°; S2-N4-C5-C6 25°; O1-S2-C10-O11 42°; hydrogen bond N24-H···O3 2.29 Å,0.200
4,O1-S2-N4-C5 49°; S2-N4-C5-C6 -161°; O1-S2-C10-O11 68°; hydrogen bond N4-H···N24 2.05 Å; hydrogen bond N24-H···O3 2.20 Å,0.203
5,O1-S2-N4-C5 44°; S2-N4-C5-C6 -34°; O1-S2-C10-O11 -63°,0.204